**Heats of reaction, calculated (isolated molecules, 298.15 K, ±3 kJ/mol)**

reaction                                                                                            type                                  ΔH (kJ/mol)  Gibbs energy of reaction (kJ/mol)
C#CCOC(=O)CNC(C)=O + O (water) ⇌ C#CCO (hydroxymethylacetylene) + CC(=O)NCC(=O)O                    hydrolysis of the C(=O)-O bond        12           5
C#CCOC(=O)CO + [H][H] (hydrogen) ⇌ C=CCOC(=O)CO                                                     hydrogenation of the C#C bond to C=C  -182         -145
C#CCOC(=O)COC(C)=O + [H][H] (hydrogen) ⇌ C=CCOC(=O)COC(C)=O                                         hydrogenation of the C#C bond to C=C  -181         -144
C#CCOC(=O)CO[N+](=O)[O-] + ClCl (chlorine) ⇌ C#CC(Cl)OC(=O)CO[N+](=O)[O-] + Cl (hydrogen chloride)  chlorination of a saturated carbon    -107         -105